## Computed bonds broken and formed (gas phase, 298.15 K, bond dissociation enthalpies in kJ/mol, ±3 kJ/mol)

C[Si](C)(CNS(=O)(=O)c1ccccc1)c1cncs1 + hydrogen chloride, Cl -> C[Si](C)(c1cncs1)C(Cl)NS(=O)(=O)c1ccccc1 + hydrogen, [H][H]: ΔH 54.5 kJ/mol
  broken: C-H in C[Si](C)(CNS(=O)(=O)c1ccccc1)c1cncs1 371.9, Cl-H in hydrogen chloride, Cl 431.1
  formed: C-Cl in C[Si](C)(c1cncs1)C(Cl)NS(=O)(=O)c1ccccc1 313.1, H-H in hydrogen, [H][H] 435.4